**Conformers, calculated (gas phase, atoms numbered as in the SMILES, hydrogens last, from a machine-learned potential, ±0.4 kJ/mol)**

**CC(C)(C)[C@@]12CC[C@H](Cl)[C@@H]1OC2**

conformer,shape,relative energy (kJ/mol)
1,C1-C2-C5-C6 179°,0.00
2,C1-C2-C5-C6 -173°,16.94

**CC(C)(C)[C@@]12CC[C@@H](N)[C@@H]1O[C@@H](C=O)C2**

conformer,shape,relative energy (kJ/mol)
1,C1-C2-C5-C6 69°; C7-C8-N9-H30 -64°; O11-C12-C13-O14 -151°,0.00
2,C1-C2-C5-C6 -175°; C7-C8-N9-H30 -62°; O11-C12-C13-O14 -147°,0.33
3,C1-C2-C5-C6 -51°; C7-C8-N9-H30 -180°; O11-C12-C13-O14 -153°,2.40
4,C1-C2-C5-C6 175°; C7-C8-N9-H30 178°; O11-C12-C13-O14 0°,6.10
5,C1-C2-C5-C6 69°; C7-C8-N9-H30 52°; O11-C12-C13-O14 -156°,7.29

**CC(C)(C)[C@@]12CC[C@@H](N)[C@H]1O[C@@H](C=O)C2**

conformer,shape,relative energy (kJ/mol)
1,C1-C2-C5-C6 79°; C7-C8-N9-H30 -71°; O11-C12-C13-O14 167°,0.00
2,C1-C2-C5-C6 -38°; C7-C8-N9-H30 -75°; O11-C12-C13-O14 -6°,11.83
3,C1-C2-C5-C6 -37°; C7-C8-N9-H30 96°; O11-C12-C13-O14 -3°,16.25